## Calculated hydrolysis of the C(=O)-N bond with O by substituent (isolated molecules, 298.15 K, ±0.7 kcal/mol)

substituent	molecule	product	reaction enthalpy (kcal/mol)
trifluoromethyl	O=C(CF)Nc1cccc(C(F)(F)F)c1	Nc1cccc(C(F)(F)F)c1 + O=C(O)CF	5.5
mercapto	O=C(CF)Nc1cccc(S)c1	Nc1cccc(S)c1 + O=C(O)CF	6.3
cyclopropyl	O=C(CF)Nc1cccc(C2CC2)c1	Nc1cccc(C2CC2)c1 + O=C(O)CF	6.4
hydroxy	O=C(CF)Nc1cccc(O)c1	Nc1cccc(O)c1 + O=C(O)CF	6.7
methylthio	CSc1cccc(NC(=O)CF)c1	CSc1cccc(N)c1 + O=C(O)CF	7.8